Bond dissociation enthalpies (computed, isolated molecules, 298.15 K, machine-learned potential, ±2 kJ/mol)

**O=C(NCCO)c1cccc(Cl)c1**

bond: radicals formed; bond dissociation enthalpy (kJ/mol)
C-C: [CH2]NC(=O)c1cccc(Cl)c1 + [CH2]O; 342.4
C-H: O=C(NC[CH]O)c1cccc(Cl)c1 + [H] (hydrogen atom); 387.2
C-H: O=C(N[CH]CO)c1cccc(Cl)c1 + [H] (hydrogen atom); 391.7
C-O: [CH2]CNC(=O)c1cccc(Cl)c1 + [OH] (hydroxyl radical); 404.1
C-Cl: O=C(NCCO)c1c[c]ccc1 + [Cl] (chlorine atom); 404.4
C-N: O=[C]c1cccc(Cl)c1 + [NH]CCO; 404.9
C-N: [NH]C(=O)c1cccc(Cl)c1 + [CH2]CO; 405.2
C-C: O=[C]NCCO + Clc1c[c]ccc1; 425.0
O-H: [O]CCNC(=O)c1cccc(Cl)c1 + [H] (hydrogen atom); 442.3
N-H: O=C([N]CCO)c1cccc(Cl)c1 + [H] (hydrogen atom); 443.2
C-H: O=C(NCCO)c1[c]ccc(Cl)c1 + [H] (hydrogen atom); 467.0
C-H: O=C(NCCO)c1[c]c(Cl)ccc1 + [H] (hydrogen atom); 470.5
C-H: O=C(NCCO)c1c[c]cc(Cl)c1 + [H] (hydrogen atom); 473.6
C-H: O=C(NCCO)c1cc[c]c(Cl)c1 + [H] (hydrogen atom); 480.0

**O=C(NCCO)c1cccc(O)c1**

C-C: [CH2]NC(=O)c1cccc(O)c1 + [CH2]O; 342.6
O-H: [O]c1cccc(C(=O)NCCO)c1 + [H] (hydrogen atom); 372.1
C-H: O=C(NC[CH]O)c1cccc(O)c1 + [H] (hydrogen atom); 386.7
C-H: O=C(N[CH]CO)c1cccc(O)c1 + [H] (hydrogen atom); 395.6
C-N: O=[C]c1cccc(O)c1 + [NH]CCO; 405.3
C-O: [CH2]CNC(=O)c1cccc(O)c1 + [OH] (hydroxyl radical); 405.5
C-N: [NH]C(=O)c1cccc(O)c1 + [CH2]CO; 405.9
C-C: O=[C]NCCO + Oc1c[c]ccc1; 429.0
N-H: O=C([N]CCO)c1cccc(O)c1 + [H] (hydrogen atom); 443.6
O-H: [O]CCNC(=O)c1cccc(O)c1 + [H] (hydrogen atom); 444.2
C-H: O=C(NCCO)c1[c]ccc(O)c1 + [H] (hydrogen atom); 467.8
C-O: O=C(NCCO)c1c[c]ccc1 + [OH] (hydroxyl radical); 469.8
C-H: O=C(NCCO)c1c[c]cc(O)c1 + [H] (hydrogen atom); 472.9
C-H: O=C(NCCO)c1[c]c(O)ccc1 + [H] (hydrogen atom); 475.1
C-H: O=C(NCCO)c1cc[c]c(O)c1 + [H] (hydrogen atom); 481.7

**O=C(NCCO)c1cccc([N+](=O)[O-])c1**

C-N: O=C(NCCO)c1c[c]ccc1 + O=[N+][O-]; 304.7
C-C: [CH2]NC(=O)c1cccc([N+](=O)[O-])c1 + [CH2]O; 341.0
C-H: O=C(NC[CH]O)c1cccc([N+](=O)[O-])c1 + [H] (hydrogen atom); 387.9
C-H: O=C(N[CH]CO)c1cccc([N+](=O)[O-])c1 + [H] (hydrogen atom); 389.4
C-O: [CH2]CNC(=O)c1cccc([N+](=O)[O-])c1 + [OH] (hydroxyl radical); 402.0
C-N: [NH]C(=O)c1cccc([N+](=O)[O-])c1 + [CH2]CO; 406.6
C-N: O=[C]c1cccc([N+](=O)[O-])c1 + [NH]CCO; 407.8
C-C: O=[C]NCCO + O=[N+]([O-])c1c[c]ccc1; 425.8
O-H: [O]CCNC(=O)c1cccc([N+](=O)[O-])c1 + [H] (hydrogen atom); 441.2
N-H: O=C([N]CCO)c1cccc([N+](=O)[O-])c1 + [H] (hydrogen atom); 444.5
C-H: O=C(NCCO)c1[c]ccc([N+](=O)[O-])c1 + [H] (hydrogen atom); 469.4
C-H: O=C(NCCO)c1[c]c([N+](=O)[O-])ccc1 + [H] (hydrogen atom); 473.9
C-H: O=C(NCCO)c1c[c]cc([N+](=O)[O-])c1 + [H] (hydrogen atom); 475.2
C-H: O=C(NCCO)c1cc[c]c([N+](=O)[O-])c1 + [H] (hydrogen atom); 484.9

**O=C(NCCc1ccccc1)c1cccc(F)c1**

C-C: [CH2]NC(=O)c1cccc(F)c1 + [CH2]c1ccccc1 (benzyl radical); 304.7
C-H: O=C(NC[CH]c1ccccc1)c1cccc(F)c1 + [H] (hydrogen atom); 378.2
C-H: O=C(N[CH]Cc1ccccc1)c1cccc(F)c1 + [H] (hydrogen atom); 388.7
C-N: [NH]C(=O)c1cccc(F)c1 + [CH2]Cc1ccccc1; 406.5
C-N: O=[C]c1cccc(F)c1 + [NH]CCc1ccccc1; 412.0
C-C: O=[C]NCCc1ccccc1 + Fc1c[c]ccc1; 425.9
C-C: [CH2]CNC(=O)c1cccc(F)c1 + [c]1ccccc1 (phenyl radical); 440.4
N-H: O=C([N]CCc1ccccc1)c1cccc(F)c1 + [H] (hydrogen atom); 449.8
C-H: O=C(NCCc1ccccc1)c1[c]ccc(F)c1 + [H] (hydrogen atom); 468.8
C-H: O=C(NCCc1[c]cccc1)c1cccc(F)c1 + [H] (hydrogen atom); 470.8
C-H: O=C(NCCc1c[c]ccc1)c1cccc(F)c1 + [H] (hydrogen atom); 471.0
C-H: O=C(NCCc1cc[c]cc1)c1cccc(F)c1 + [H] (hydrogen atom); 472.6
C-H: O=C(NCCc1ccccc1)c1c[c]cc(F)c1 + [H] (hydrogen atom); 473.3
C-H: O=C(NCCc1ccccc1)c1[c]c(F)ccc1 + [H] (hydrogen atom); 476.1
C-H: O=C(NCCc1ccccc1)c1cc[c]c(F)c1 + [H] (hydrogen atom); 482.8
C-F: O=C(NCCc1ccccc1)c1c[c]ccc1 + [F] (fluorine atom); 528.9

**O=C(NCCl)c1cccc(-c2ccccc2)c1**

C-Cl: [CH2]NC(=O)c1cccc(-c2ccccc2)c1 + [Cl] (chlorine atom); 325.4
C-N: [NH]C(=O)c1cccc(-c2ccccc2)c1 + [CH2]Cl; 390.1
C-H: O=C(N[CH]Cl)c1cccc(-c2ccccc2)c1 + [H] (hydrogen atom); 395.4
C-N: O=[C]c1cccc(-c2ccccc2)c1 + [NH]CCl; 400.3
C-C: O=[C]NCCl + [c]1cccc(-c2ccccc2)c1; 428.8
N-H: O=C([N]CCl)c1cccc(-c2ccccc2)c1 + [H] (hydrogen atom); 454.7
C-H: O=C(NCCl)c1[c]c(-c2ccccc2)ccc1 + [H] (hydrogen atom); 463.0
C-H: O=C(NCCl)c1[c]ccc(-c2ccccc2)c1 + [H] (hydrogen atom); 464.9
C-H: O=C(NCCl)c1cccc(-c2[c]cccc2)c1 + [H] (hydrogen atom); 471.7
C-H: O=C(NCCl)c1cc[c]c(-c2ccccc2)c1 + [H] (hydrogen atom); 471.8
C-H: O=C(NCCl)c1cccc(-c2c[c]ccc2)c1 + [H] (hydrogen atom); 471.9
C-H: O=C(NCCl)c1c[c]cc(-c2ccccc2)c1 + [H] (hydrogen atom); 472.6
C-H: O=C(NCCl)c1cccc(-c2cc[c]cc2)c1 + [H] (hydrogen atom); 473.0
C-C: O=C(NCCl)c1c[c]ccc1 + [c]1ccccc1 (phenyl radical); 496.2

**O=C(NCCl)c1cccc(Br)c1**

C-Cl: [CH2]NC(=O)c1cccc(Br)c1 + [Cl] (chlorine atom); 323.8
C-Br: O=C(NCCl)c1c[c]ccc1 + [Br] (bromine atom); 342.1
C-N: [NH]C(=O)c1cccc(Br)c1 + [CH2]Cl; 389.4
C-H: O=C(N[CH]Cl)c1cccc(Br)c1 + [H] (hydrogen atom); 394.9
C-N: O=[C]c1cccc(Br)c1 + [NH]CCl; 400.0
C-C: O=[C]NCCl + Brc1c[c]ccc1; 425.1
N-H: O=C([N]CCl)c1cccc(Br)c1 + [H] (hydrogen atom); 454.7
C-H: O=C(NCCl)c1[c]ccc(Br)c1 + [H] (hydrogen atom); 466.1
C-H: O=C(NCCl)c1[c]c(Br)ccc1 + [H] (hydrogen atom); 468.0
C-H: O=C(NCCl)c1c[c]cc(Br)c1 + [H] (hydrogen atom); 473.3
C-H: O=C(NCCl)c1cc[c]c(Br)c1 + [H] (hydrogen atom); 478.4